Calculated isomers (gas phase, 298.15 K)

**C16H27N2O4PS (±1 kcal/mol)**

| isomer | relative enthalpy (kcal/mol) |
| --- | --- |
| CN1CS[C@@H]2NC[C@@H]3[C@@H](C(=O)O)CCC[C@]3([P@@](C)CC(=O)O)C[C@@H]21 | 0.0 |
| CS[C@@H](C=O)[P@@](C)[C@@H]1CCC[C@@]2(C(C)=O)CCC[C@@](N)([N+](=O)[O-])[C@@H]12 | 73.1 |

**C7H12OS (±0.19 kcal/mol)**

| isomer | relative enthalpy (kcal/mol) |
| --- | --- |
| C=C(C)C/C=C/[S@@](C)=O | 0.0 |
| C=C(C)C/C=C\[S@@](C)=O | 2.0 |

**C17H21NS2 (±0.9 kcal/mol)**

| isomer | relative enthalpy (kcal/mol) |
| --- | --- |
| CC(C)(CCSc1cccc(N)c1)c1ccccc1S | 0.0 |
| C[C@@H](c1ccccc1)[C@H]1CC[C@@H](SCc2cncs2)C1 | 3.9 |
| CS[C@@H](C)c1cccc2cccc(SC3(N)CCC3)c12 | 18.6 |
| C#CSc1cccc(S[C@@H]2CC[C@@H]3CCC[C@@H]3CN2)c1 | 50.8 |

**C10H10N6OS2 (±0.3 kcal/mol)**

| isomer | relative enthalpy (kcal/mol) |
| --- | --- |
| O=C(c1cccnn1)[C@@H]1C[C@H](Sc2nnns2)CN1 | 0.0 |
| O=C(c1cccnn1)[C@@H]1C[C@@H](Sc2nnns2)CN1 | 1.2 |

**C8H14O3 (±0.2 kcal/mol)**

| isomer | relative enthalpy (kcal/mol) |
| --- | --- |
| CC(=O)O[C@@H]1CC[C@H]1CCO | 0.0 |
| CC(=O)O[C@@H]1CC[C@@H]1CCO | 2.9 |

**C10H9NS (±0.5 kcal/mol)**

| isomer | relative enthalpy (kcal/mol) |
| --- | --- |
| C=Cc1c[nH]c2cc(S)ccc12 | 0.0 |
| N#CCCC(=S)c1ccccc1 | 6.9 |
| C#CC/C=C/C=N/c1cccs1 | 60.9 |

**C12H16N2O2 (±0.7 kcal/mol)**

| isomer | relative enthalpy (kcal/mol) |
| --- | --- |
| Nc1ccc(CO)c2c1[C@@H](/C=N/O)CCC2 | 0.0 |
| C(=C/[C@@H]1CC[C@H]2CCC[C@H]21)/Oc1conn1 | 36.4 |

**C10H12OS (±0.5 kcal/mol)**

| isomer | relative enthalpy (kcal/mol) |
| --- | --- |
| CSC(=O)Cc1ccc(C)cc1 | 0.0 |
| CCC(=O)c1cccc(SC)c1 | 5.8 |
| C=C(C)C[C@@H](C=O)c1cccs1 | 29.3 |
| CS[C@@H]1CCC=C1c1ccco1 | 29.7 |
| CC(C)C(=C=O)Cc1cccs1 | 30.5 |
| COCc1cccc(/C=C/S)c1 | 31.9 |
| C=C(C)/C=C/[C@@H](O)c1cccs1 | 36.1 |
| c1cc([C@@H]2CO2)sc1C1CCC1 | 58.2 |